Calculated positions (bohr), relaxed molecules. Atoms in no particular order

atom x y z
C1 -3.680 -0.282 1.954
C2 -1.788 4.578 1.432
O3 -0.001 -2.060 0.297
C4 -1.268 0.088 0.959
H5 5.062 -4.875 0.507
H6 3.582 -0.596 0.683
O7 3.041 -3.034 -4.817
H8 -6.989 1.469 3.453
H9 4.234 0.477 -3.589
C10 3.621 -4.429 -0.889
C11 -4.184 4.224 2.425
H12 1.543 2.859 -0.093
H13 2.095 -5.813 -0.849
C14 -0.312 2.524 0.687
C15 2.497 -1.782 -0.609
H16 -5.313 5.827 2.993
O17 4.850 -4.416 -3.269
C18 -5.124 1.776 2.680
H19 -1.034 6.465 1.218
C20 2.655 -0.830 -3.340
H21 -4.378 -2.193 2.142
H22 0.896 0.019 -3.975

Bonds of each atom but hydrogen, with their lengths:
C1: C4 2.635, C18 2.617, H21 2.043
C2: C11 2.618, C14 2.637, H19 2.043
O3: C4 2.580, C15 2.672
C4: C1 2.635, O3 2.580, C14 2.631
O7: O17 2.753, C20 2.681
C10: H5 2.055, H13 2.061, C15 2.889, O17 2.679
C11: C2 2.618, H16 2.041, C18 2.635
C14: C2 2.637, C4 2.631, H12 2.040
C15: O3 2.672, H6 2.062, C10 2.889, C20 2.896
O17: O7 2.753, C10 2.679
C18: C1 2.617, H8 2.042, C11 2.635
C20: O7 2.681, H9 2.065, C15 2.896, H22 2.054

Aromatic bonds: C1:C4, C1:C18, C2:C11, C2:C14, C4:C14, C11:C18

SMILES: c1ccc(OC2COOC2)cc1

Atoms in the order of the SMILES: C11, C2, C14, C4, O3, C15, C20, O7, O17, C10, C1, C18

---

atom x y z
H1 -2.696 3.610 -1.722
C2 0.498 0.543 3.337
H3 -1.191 2.280 -5.778
H4 2.961 -0.140 -2.532
C5 1.087 -0.201 -3.369
C6 -0.987 0.028 -1.314
C7 -0.422 -0.733 1.314
H8 1.617 3.816 -4.738
H9 -2.726 -0.897 -1.949
C10 0.685 -1.266 5.347
H11 0.936 -1.765 -4.685
H12 0.974 2.518 3.366
C13 -0.131 -3.489 4.382
C14 0.191 2.419 -4.249
H15 -0.335 -5.356 5.150
O16 -0.825 -3.207 1.918
N17 -0.970 2.791 -1.727
H18 1.334 -0.949 7.246

Bonds of each atom but hydrogen, with their lengths:
C2: C7 2.563, C10 2.711, H12 2.032
C5: H4 2.053, C6 2.929, H11 2.050, C14 2.905
C6: C5 2.929, C7 2.794, H9 2.070, N17 2.794
C7: C2 2.563, C6 2.794, O16 2.578
C10: C2 2.711, C13 2.557, H18 2.032
C13: C10 2.557, H15 2.029, O16 2.575
C14: H3 2.066, C5 2.905, H8 2.055, N17 2.801
O16: C7 2.578, C13 2.575
N17: H1 1.910, C6 2.794, C14 2.801

Aromatic bonds: C2:C7, C2:C10, C7:O16, C10:C13, C13:O16

SMILES: c1coc([C@@H]2CCN2)c1

Atoms in the order of the SMILES: C10, C13, O16, C7, C6, C5, C14, N17, C2

---

atom x y z
H1 2.284 4.100 3.382
O2 1.887 2.521 -2.408
H3 -2.945 -4.321 1.318
C4 -2.414 0.267 -1.003
Br5 4.735 0.105 3.350
C6 -1.568 -2.379 -1.724
H7 -2.935 -3.137 -3.065
H8 -2.545 1.489 -2.652
N9 -1.295 -4.139 0.370
C10 3.243 3.112 1.866
C11 1.445 2.318 -0.188
H12 -0.008 -3.476 1.619
O13 -0.679 1.360 0.791
H14 0.234 -2.255 -2.712
H15 4.770 4.213 1.068
H16 -4.212 0.225 -0.009

Bonds of each atom but hydrogen, with their lengths:
O2: C11 2.273
C4: C6 2.870, H8 2.057, O13 2.725, H16 2.055
Br5: C10 3.670
C6: C4 2.870, H7 2.059, N9 2.749, H14 2.059
N9: H3 1.912, C6 2.749, H12 1.912
C10: H1 2.048, Br5 3.670, C11 2.843, H15 2.045
C11: O2 2.273, C10 2.843, O13 2.527
O13: C4 2.725, C11 2.527

Double bond: O2=C11

SMILES: NCCOC(=O)CBr

Atoms in the order of the SMILES: N9, C6, C4, O13, C11, O2, C10, Br5